Calculated positions (nm), molecules relaxed and distorted. Atoms in the order of the SMILES, hydrogens last

## CS(=O)(=O)CSC[C@H]1CO1

25.5 kJ/mol higher:
| atom | x (nm) | y (nm) | z (nm) |
| --- | --- | --- | --- |
| C1 | 0.1333 | 0.0754 | 0.2829 |
| S2 | 0.0595 | -0.0542 | 0.1882 |
| O3 | 0.1542 | -0.0958 | 0.0886 |
| O4 | 0.0042 | -0.1505 | 0.2790 |
| C5 | -0.0782 | 0.0245 | 0.1064 |
| S6 | -0.0331 | 0.1600 | -0.0027 |
| C7 | 0.0226 | 0.0681 | -0.1486 |
| C8 | -0.0908 | 0.0089 | -0.2264 |
| C9 | -0.0774 | -0.1223 | -0.2898 |
| O10 | -0.1463 | -0.1081 | -0.1785 |
| H11 | 0.2171 | 0.0291 | 0.3345 |
| H12 | 0.1676 | 0.1536 | 0.2160 |
| H13 | 0.0608 | 0.1126 | 0.3546 |
| H14 | -0.1283 | -0.0555 | 0.0520 |
| H15 | -0.1442 | 0.0630 | 0.1838 |
| H16 | 0.0752 | 0.1415 | -0.2096 |
| H17 | 0.0932 | -0.0083 | -0.1167 |
| H18 | -0.1619 | 0.0794 | -0.2680 |
| H19 | 0.0155 | -0.1767 | -0.2785 |
| H20 | -0.1367 | -0.1458 | -0.3772 |

Relaxed:
| atom | x (nm) | y (nm) | z (nm) |
| --- | --- | --- | --- |
| C1 | 0.1333 | 0.0754 | 0.2829 |
| S2 | 0.0595 | -0.0542 | 0.1882 |
| O3 | 0.1542 | -0.0958 | 0.0886 |
| O4 | 0.0042 | -0.1505 | 0.2790 |
| C5 | -0.0782 | 0.0245 | 0.1064 |
| S6 | -0.0331 | 0.1600 | -0.0027 |
| C7 | 0.0226 | 0.0681 | -0.1486 |
| C8 | -0.0908 | 0.0089 | -0.2264 |
| C9 | -0.0774 | -0.1223 | -0.2898 |
| O10 | -0.1524 | -0.1068 | -0.1688 |
| H11 | 0.2171 | 0.0291 | 0.3345 |
| H12 | 0.1676 | 0.1536 | 0.2160 |
| H13 | 0.0608 | 0.1126 | 0.3546 |
| H14 | -0.1283 | -0.0555 | 0.0520 |
| H15 | -0.1442 | 0.0630 | 0.1838 |
| H16 | 0.0752 | 0.1415 | -0.2096 |
| H17 | 0.0932 | -0.0083 | -0.1167 |
| H18 | -0.1619 | 0.0794 | -0.2680 |
| H19 | 0.0155 | -0.1767 | -0.2785 |
| H20 | -0.1367 | -0.1458 | -0.3772 |

## [N-]=[N+]=NCOc1ccccc1

Relaxed:
| atom | x (nm) | y (nm) | z (nm) |
| --- | --- | --- | --- |
| N1 | -0.1106 | 0.4026 | -0.0461 |
| N2 | -0.0220 | 0.3361 | -0.0231 |
| N3 | 0.0743 | 0.2681 | 0.0149 |
| C4 | 0.1240 | 0.1767 | -0.0882 |
| O5 | 0.0293 | 0.0825 | -0.1303 |
| C6 | -0.0002 | -0.0212 | -0.0450 |
| C7 | 0.0442 | -0.0292 | 0.0865 |
| C8 | 0.0085 | -0.1400 | 0.1631 |
| C9 | -0.0710 | -0.2407 | 0.1103 |
| C10 | -0.1154 | -0.2306 | -0.0214 |
| C11 | -0.0803 | -0.1215 | -0.0991 |
| H12 | 0.2115 | 0.1286 | -0.0450 |
| H13 | 0.1516 | 0.2316 | -0.1780 |
| H14 | 0.1029 | 0.0498 | 0.1306 |
| H15 | 0.0428 | -0.1462 | 0.2654 |
| H16 | -0.0984 | -0.3259 | 0.1708 |
| H17 | -0.1776 | -0.3083 | -0.0638 |
| H18 | -0.1134 | -0.1120 | -0.2014 |

121.7 kJ/mol higher:
| atom | x (nm) | y (nm) | z (nm) |
| --- | --- | --- | --- |
| N1 | -0.1064 | 0.4039 | -0.0476 |
| N2 | -0.0180 | 0.3400 | -0.0196 |
| N3 | 0.0732 | 0.2703 | 0.0150 |
| C4 | 0.1226 | 0.1772 | -0.0829 |
| O5 | 0.0293 | 0.0832 | -0.1370 |
| C6 | -0.0050 | -0.0178 | -0.0469 |
| C7 | 0.0365 | -0.0237 | 0.0858 |
| C8 | 0.0199 | -0.1447 | 0.1666 |
| C9 | -0.0712 | -0.2353 | 0.1095 |
| C10 | -0.1167 | -0.2280 | -0.0220 |
| C11 | -0.0798 | -0.1199 | -0.1064 |
| H12 | 0.2041 | 0.1341 | -0.0421 |
| H13 | 0.1474 | 0.2249 | -0.1760 |
| H14 | 0.1009 | 0.0516 | 0.1250 |
| H15 | 0.0340 | -0.1399 | 0.2624 |
| H16 | -0.0959 | -0.3249 | 0.1698 |
| H17 | -0.1768 | -0.3119 | -0.0604 |
| H18 | -0.1128 | -0.1126 | -0.1990 |

## COC[C@H](O)/C=C\CN

351.9 kJ/mol higher:
| atom | x (nm) | y (nm) | z (nm) |
| --- | --- | --- | --- |
| C1 | 0.3266 | 0.0594 | -0.1802 |
| O2 | 0.2018 | -0.0291 | -0.1249 |
| C3 | 0.0964 | 0.0469 | -0.1219 |
| C4 | -0.0207 | -0.0210 | -0.0752 |
| O5 | -0.1341 | 0.0390 | -0.0833 |
| C6 | 0.0244 | -0.0522 | 0.0782 |
| C7 | -0.0666 | -0.0458 | 0.1827 |
| C8 | -0.1932 | 0.0083 | 0.2078 |
| N9 | -0.2852 | -0.0696 | 0.1125 |
| H10 | 0.2965 | 0.0668 | -0.2778 |
| H11 | 0.3398 | 0.1481 | -0.1289 |
| H12 | 0.4069 | -0.0267 | -0.1762 |
| H13 | 0.0628 | 0.0657 | -0.2287 |
| H14 | 0.1123 | 0.1600 | -0.0738 |
| H15 | -0.0134 | -0.1245 | -0.1160 |
| H16 | -0.2188 | -0.0117 | -0.0354 |
| H17 | 0.1266 | -0.0993 | 0.0798 |
| H18 | -0.0225 | -0.0717 | 0.2703 |
| H19 | -0.1994 | 0.1135 | 0.1678 |
| H20 | -0.2366 | 0.0023 | 0.3098 |
| H21 | -0.2971 | -0.1690 | 0.1200 |
| H22 | -0.3792 | -0.0276 | 0.1270 |

Relaxed:
| atom | x (nm) | y (nm) | z (nm) |
| --- | --- | --- | --- |
| C1 | 0.3233 | 0.0535 | -0.1841 |
| O2 | 0.2178 | -0.0193 | -0.1261 |
| C3 | 0.0973 | 0.0538 | -0.1291 |
| C4 | -0.0131 | -0.0302 | -0.0669 |
| O5 | -0.1319 | 0.0419 | -0.0891 |
| C6 | 0.0188 | -0.0599 | 0.0768 |
| C7 | -0.0555 | -0.0420 | 0.1866 |
| C8 | -0.1966 | 0.0102 | 0.1961 |
| N9 | -0.2877 | -0.0668 | 0.1096 |
| H10 | 0.3016 | 0.0777 | -0.2886 |
| H11 | 0.3415 | 0.1468 | -0.1298 |
| H12 | 0.4123 | -0.0086 | -0.1795 |
| H13 | 0.0689 | 0.0775 | -0.2322 |
| H14 | 0.1073 | 0.1478 | -0.0736 |
| H15 | -0.0146 | -0.1258 | -0.1210 |
| H16 | -0.2032 | -0.0043 | -0.0413 |
| H17 | 0.1180 | -0.1018 | 0.0901 |
| H18 | -0.0100 | -0.0695 | 0.2809 |
| H19 | -0.2012 | 0.1140 | 0.1633 |
| H20 | -0.2273 | 0.0073 | 0.3009 |
| H21 | -0.2824 | -0.1651 | 0.1330 |
| H22 | -0.3834 | -0.0375 | 0.1242 |

## FC(F)(F)O[C@H]1CCC=C[C@H]1c1ccc(Cl)cc1

Relaxed:
| atom | x (nm) | y (nm) | z (nm) |
| --- | --- | --- | --- |
| F1 | -0.2764 | 0.0172 | -0.1947 |
| C2 | -0.3076 | 0.0139 | -0.0639 |
| F3 | -0.3863 | -0.0901 | -0.0432 |
| F4 | -0.3782 | 0.1252 | -0.0399 |
| O5 | -0.2005 | 0.0026 | 0.0144 |
| C6 | -0.1005 | 0.1061 | -0.0005 |
| C7 | -0.0549 | 0.1463 | 0.1379 |
| C8 | 0.0388 | 0.2663 | 0.1275 |
| C9 | 0.1373 | 0.2511 | 0.0153 |
| C10 | 0.1273 | 0.1583 | -0.0801 |
| C11 | 0.0161 | 0.0571 | -0.0874 |
| C12 | 0.0622 | -0.0827 | -0.0508 |
| C13 | 0.1633 | -0.1052 | 0.0423 |
| C14 | 0.2022 | -0.2343 | 0.0764 |
| C15 | 0.1390 | -0.3421 | 0.0161 |
| Cl16 | 0.1871 | -0.5033 | 0.0575 |
| C17 | 0.0384 | -0.3226 | -0.0775 |
| C18 | 0.0009 | -0.1931 | -0.1104 |
| H19 | -0.1465 | 0.1921 | -0.0497 |
| H20 | -0.1417 | 0.1700 | 0.1990 |
| H21 | -0.0040 | 0.0615 | 0.1840 |
| H22 | -0.0194 | 0.3576 | 0.1118 |
| H23 | 0.0920 | 0.2805 | 0.2217 |
| H24 | 0.2200 | 0.3209 | 0.0122 |
| H25 | 0.2031 | 0.1523 | -0.1572 |
| H26 | -0.0197 | 0.0529 | -0.1905 |
| H27 | 0.2138 | -0.0212 | 0.0880 |
| H28 | 0.2809 | -0.2514 | 0.1484 |
| H29 | -0.0095 | -0.4077 | -0.1237 |
| H30 | -0.0774 | -0.1777 | -0.1833 |

124.9 kJ/mol higher:
| atom | x (nm) | y (nm) | z (nm) |
| --- | --- | --- | --- |
| F1 | -0.2764 | 0.0172 | -0.1947 |
| C2 | -0.3076 | 0.0139 | -0.0639 |
| F3 | -0.3863 | -0.0901 | -0.0432 |
| F4 | -0.3782 | 0.1252 | -0.0399 |
| O5 | -0.2005 | 0.0026 | 0.0144 |
| C6 | -0.1005 | 0.1061 | -0.0005 |
| C7 | -0.0549 | 0.1463 | 0.1379 |
| C8 | 0.0388 | 0.2663 | 0.1275 |
| C9 | 0.1373 | 0.2511 | 0.0153 |
| C10 | 0.1122 | 0.1595 | -0.0646 |
| C11 | 0.0161 | 0.0571 | -0.0874 |
| C12 | 0.0622 | -0.0827 | -0.0508 |
| C13 | 0.1633 | -0.1052 | 0.0423 |
| C14 | 0.2022 | -0.2343 | 0.0764 |
| C15 | 0.1390 | -0.3421 | 0.0161 |
| Cl16 | 0.1871 | -0.5033 | 0.0575 |
| C17 | 0.0384 | -0.3226 | -0.0775 |
| C18 | 0.0009 | -0.1931 | -0.1104 |
| H19 | -0.1465 | 0.1921 | -0.0497 |
| H20 | -0.1417 | 0.1700 | 0.1990 |
| H21 | -0.0040 | 0.0615 | 0.1840 |
| H22 | -0.0194 | 0.3576 | 0.1118 |
| H23 | 0.0920 | 0.2805 | 0.2217 |
| H24 | 0.2200 | 0.3209 | 0.0122 |
| H25 | 0.2031 | 0.1523 | -0.1572 |
| H26 | -0.0197 | 0.0529 | -0.1905 |
| H27 | 0.2138 | -0.0212 | 0.0880 |
| H28 | 0.2809 | -0.2514 | 0.1484 |
| H29 | -0.0095 | -0.4077 | -0.1237 |
| H30 | -0.0774 | -0.1777 | -0.1833 |